Dissociation curves (calculated, gas phase, molecules kept rigid in the shapes that they have in contact, zero with the same shapes far apart, from a machine-learned potential, ±0.1 kcal/mol)

**[SiH3]NC(=S)NS and CCl (chloromethane), S···Cl**

distance (Å): interaction energy (kcal/mol)
- 3.44: -3.7
- 3.64: -5.4
- 3.84: -5.8
- 4.04: -5.6
- 4.24: -5.1
- 4.54: -4.1
- 4.84: -3.3
- 5.34: -2.2
- 5.84: -1.5
- 6.84: -0.7
- 7.84: -0.4
- 9.84: -0.2

**CC(=O)NC[SiH3] and CN(C)C (trimethylamine), H···N**

- 1.59: -4.1
- 1.79: -8.4
- 1.99: -9.3
- 2.19: -8.8
- 2.39: -7.7
- 2.69: -6.0
- 2.99: -4.5
- 3.49: -2.7
- 3.99: -1.7
- 4.99: -0.8
- 5.99: -0.4
- 7.99: -0.2

**SN1CCCO1 and Oc1ccccc1 (phenol), O···H**

- 1.42: -3.4
- 1.62: -8.4
- 1.82: -9.5
- 2.02: -9.0
- 2.22: -7.8
- 2.52: -6.0
- 2.82: -4.5
- 3.32: -2.7
- 3.82: -1.6
- 4.82: -0.6
- 5.82: -0.2
- 7.82: -0.1